Computed geometry (gas phase, Å, at the energy minimum):

24
C10H10N2O2
C 0.024 0.211 0.741
H 1.560 -1.290 0.771
C 0.686 2.395 1.521
H -1.978 -3.018 -3.625
O -2.804 -2.146 -1.454
H -0.896 -1.701 0.624
H 3.302 0.233 1.643
C -0.767 -0.875 -1.352
C -0.288 1.538 1.025
H 0.263 -1.181 -1.545
H -0.474 -2.162 -3.576
N -1.337 -2.418 -3.139
C 1.319 -0.253 0.970
C 2.992 2.810 2.241
H -2.897 -0.809 -0.046
O -2.291 -0.199 0.399
C -1.006 -0.717 0.152
C -1.732 -1.866 -1.969
C 2.299 0.593 1.463
H -0.919 0.096 -1.829
C 1.982 1.925 1.736
H -1.296 1.887 0.863
N 3.811 3.525 2.641
H 0.448 3.424 1.746

Structure: N#Cc1ccc([C@@H](O)CC(N)=O)cc1

23
C10H10ClNO
Cl 0.777 -2.568 3.372
H -1.270 -1.911 0.377
C 0.069 0.443 0.031
C -0.957 0.901 -0.795
H -0.846 -3.632 2.064
C 0.667 1.714 -2.376
H -1.984 0.763 -0.489
H 0.471 -2.157 0.522
O -1.460 0.139 1.903
H 0.586 -0.156 2.010
N 1.218 2.895 -4.617
H 2.194 0.284 0.285
H -1.456 1.892 -2.636
C -0.244 -0.295 1.311
C -0.656 -2.590 2.297
C 1.700 1.260 -1.554
C -0.411 -1.783 1.041
C 1.394 0.631 -0.357
C -0.664 1.535 -1.994
H -1.482 -2.184 2.871
H -1.346 1.042 2.205
C 0.973 2.368 -3.615
H 2.727 1.409 -1.855

Structure: N#Cc1ccc([C@@H](O)CCCl)cc1

27
C13H11NOS
H 3.096 4.364 2.412
H 1.607 -0.396 0.656
C -1.341 -3.003 -2.243
C -0.017 0.609 -0.344
H -0.816 2.130 0.538
C -0.506 -0.637 -1.032
H -3.248 -2.612 -1.344
H 0.969 3.943 3.893
C 1.291 3.303 3.087
C 1.233 1.466 1.653
C -1.814 -1.085 -0.864
H 1.391 -1.027 -1.961
C -0.029 -2.558 -2.419
C -1.774 -4.219 -2.870
H 0.108 -0.329 1.580
C 2.401 3.546 2.331
H -2.501 -0.500 -0.273
N -2.124 -5.200 -3.376
S 2.634 2.330 1.147
C 0.620 2.110 2.695
H -0.272 1.730 3.170
C -2.233 -2.263 -1.467
H 0.658 1.142 -1.024
C 0.767 0.245 0.928
H 0.654 -3.131 -3.028
O -1.130 1.420 -0.031
C 0.377 -1.379 -1.815

Structure: N#Cc1ccc([C@@H](O)Cc2cccs2)cc1

23
C10H9F2NO
C -0.781 1.372 0.830
C -0.868 -2.264 -0.263
N 1.036 -5.204 -0.143
C -1.225 -0.939 -0.059
H 0.232 0.987 -1.786
H 1.781 2.967 -0.292
C 0.823 -0.554 1.141
C -0.388 -0.069 0.641
F -1.480 2.006 -1.917
H -0.481 3.338 0.028
H -2.165 -0.573 -0.450
H -1.521 -2.934 -0.804
C 1.191 -1.876 0.944
C -0.044 2.341 -0.086
H 2.128 -2.249 1.331
C -0.175 1.967 -1.547
O 1.322 2.339 0.272
H -0.573 1.687 1.853
H -1.850 1.487 0.658
C 0.726 -4.102 0.029
C 0.345 -2.734 0.239
F 0.487 2.895 -2.294
H 1.480 0.114 1.678

Structure: N#Cc1ccc(C[C@@H](O)C(F)F)cc1

25
C11H11NO2
H 0.234 0.688 3.336
H 1.160 1.012 -2.995
C 0.943 -0.346 0.172
H 0.363 -2.241 -0.645
H 0.164 2.647 -1.433
C 0.261 0.052 2.463
C -1.577 1.393 -0.971
O -1.556 1.810 -2.349
H 1.370 1.443 1.278
H -0.922 -0.162 -3.048
H 2.188 -0.656 -1.542
H -1.850 0.358 -0.816
C 0.340 -1.605 0.227
C -0.318 1.697 -1.641
O -0.159 -0.512 -2.573
C 0.592 0.605 -2.150
C -0.346 -1.203 2.500
C 0.899 0.469 1.303
C -1.013 -1.641 3.692
C 1.592 0.140 -1.094
N -1.555 -1.993 4.653
H 2.268 0.967 -0.869
H -2.003 2.117 -0.290
H -0.771 -3.006 1.416
C -0.302 -2.034 1.378

Structure: N#Cc1ccc(C[C@@H](O)[C@@H]2CO2)cc1

25
C11H11NO2
H -0.660 2.067 0.361
C -2.194 -1.427 -1.202
H 1.407 0.855 -0.628
H 0.641 -3.290 -1.296
O 0.312 2.618 2.037
C 2.333 2.721 0.049
H -2.555 0.193 0.144
C -1.849 -0.564 -0.174
H 1.242 -1.740 0.535
H 0.597 -0.070 2.131
H 1.169 2.427 2.436
C -0.051 -2.524 -0.980
C -1.290 -2.410 -1.610
H -1.079 0.467 2.222
H 2.995 2.780 -0.805
C 0.151 1.691 0.988
C -1.638 -3.304 -2.676
C -0.611 -0.662 0.464
C 0.280 -1.651 0.048
O 2.611 1.625 0.940
H -3.155 -1.347 -1.690
C 1.409 1.600 0.159
C -0.239 0.315 1.543
N -1.918 -4.023 -3.540
H 2.090 3.651 0.543

Structure: N#Cc1ccc(C[C@@H](O)[C@H]2CO2)cc1